Bond dissociation enthalpies (calculated, isolated molecules, 298.15 K, machine-learned potential, ±2 kJ/mol):

**CC#CC1CCC=CC1c1ccc(N)cc1**

bond: radicals formed | bond dissociation enthalpy (kJ/mol)
C-C: [CH3] + [C]#CC1CCC=CC1c1ccc(N)cc1 | 523.0
C-C: [C]#CC + Nc1ccc(C2[CH]CCC=C2)cc1 | 519.3
C-H: CC#CC1CCC=CC1c1c[c]c(N)cc1 + [H] | 472.4
C-H: CC#CC1CCC=CC1c1[c]cc(N)cc1 + [H] | 470.5
C-H: CC#CC1CCC=[C]C1c1ccc(N)cc1 + [H] | 459.5
C-H: CC#CC1CC[C]=CC1c1ccc(N)cc1 + [H] | 457.5
C-N: CC#CC1CCC=CC1c1cc[c]cc1 + [NH2] | 434.4
C-H: CC#CC1[CH]CC=CC1c1ccc(N)cc1 + [H] | 416.9
C-H: [CH2]C#CC1CCC=CC1c1ccc(N)cc1 + [H] | 379.1
N-H: CC#CC1CCC=CC1c1ccc([NH])cc1 + [H] | 375.8
C-C: CC#CC1[CH]C=CCC1 + Nc1cc[c]cc1 | 371.9
C-H: CC#C[C]1CCC=CC1c1ccc(N)cc1 + [H] | 365.2
C-H: CC#CC1C[CH]C=CC1c1ccc(N)cc1 + [H] | 350.9
C-H: CC#CC1CCC=C[C]1c1ccc(N)cc1 + [H] | 325.0

**CCc1cscc1S**

C-H: CCc1cs[c]c1S + [H] | 495.1
C-H: CCc1[c]scc1S + [H] | 490.2
C-C: [CH2]C + Sc1[c]csc1 | 445.5
C-H: [CH2]Cc1cscc1S + [H] | 422.1
C-S: CCc1[c]csc1 + [SH] | 377.9
C-H: C[CH]c1cscc1S + [H] | 364.9
C-C: [CH3] + [CH2]c1cscc1S | 325.4
S-H: CCc1cscc1[S] + [H] | 324.2

**C1=CCC(C2CO2)CC1**

C-H: [C]1=CCC(C2CO2)CC1 + [H] | 458.4
C-H: [C]1=CCCC(C2CO2)C1 + [H] | 458.2
C-H: [CH]1OC1C1CC=CCC1 + [H] | 434.0
C-H: C1=CCC([C]2CO2)CC1 + [H] | 429.7
C-H: [CH]1CC=CCC1C1CO1 + [H] | 415.3
C-C: [CH]1CC=CCC1 + [CH]1CO1 | 400.6
C-H: C1=CC[C](C2CO2)CC1 + [H] | 399.8
C-H: [CH]1C=CCCC1C1CO1 + [H] | 353.2
C-H: [CH]1C=CCC(C2CO2)C1 + [H] | 351.8

**Clc1cccc(OCCc2ccccc2)c1**

C-H: Clc1[c]ccc(OCCc2ccccc2)c1 + [H] | 483.0
C-H: Clc1[c]c(OCCc2ccccc2)ccc1 + [H] | 479.1
C-H: Clc1cc[c]c(OCCc2ccccc2)c1 + [H] | 474.9
C-H: Clc1cccc(OCCc2cc[c]cc2)c1 + [H] | 472.7
C-H: Clc1c[c]cc(OCCc2ccccc2)c1 + [H] | 471.8
C-H: Clc1cccc(OCCc2c[c]ccc2)c1 + [H] | 471.4
C-H: Clc1cccc(OCCc2[c]cccc2)c1 + [H] | 471.3
C-C: [CH2]COc1cccc(Cl)c1 + [c]1ccccc1 | 434.9
C-O: Clc1c[c]ccc1 + [O]CCc1ccccc1 | 428.3
C-H: Clc1cccc(O[CH]Cc2ccccc2)c1 + [H] | 405.8
C-Cl: [Cl] + [c]1cccc(OCCc2ccccc2)c1 | 405.0
C-H: Clc1cccc(OC[CH]c2ccccc2)c1 + [H] | 374.9
C-C: [CH2]Oc1cccc(Cl)c1 + [CH2]c1ccccc1 | 321.3
C-O: [O]c1cccc(Cl)c1 + [CH2]Cc1ccccc1 | 289.8

**CS(=O)(=O)C(NC(=O)c1ccccc1)S(C)(=O)=O**

C-H: CS(=O)(=O)C(NC(=O)c1c[c]ccc1)S(C)(=O)=O + [H] | 473.3
C-H: CS(=O)(=O)C(NC(=O)c1cc[c]cc1)S(C)(=O)=O + [H] | 473.2
C-H: CS(=O)(=O)C(NC(=O)c1[c]cccc1)S(C)(=O)=O + [H] | 467.0
N-H: CS(=O)(=O)C([N]C(=O)c1ccccc1)S(C)(=O)=O + [H] | 448.4
C-H: [CH2]S(=O)(=O)C(NC(=O)c1ccccc1)S(C)(=O)=O + [H] | 439.3
C-C: CS(=O)(=O)C(N[C]=O)S(C)(=O)=O + [c]1ccccc1 | 439.3
C-N: CS(=O)(=O)C([NH])S(C)(=O)=O + O=[C]c1ccccc1 | 400.9
C-N: CS(=O)(=O)[CH]S(C)(=O)=O + [NH]C(=O)c1ccccc1 | 400.6
C-H: CS(=O)(=O)[C](NC(=O)c1ccccc1)S(C)(=O)=O + [H] | 386.7
C-S: [CH3] + CS(=O)(=O)C(NC(=O)c1ccccc1)[S](=O)=O | 302.8
C-S: C[S](=O)=O + CS(=O)(=O)[CH]NC(=O)c1ccccc1 | 242.2

**C=CS(=O)(=O)CCCC(C)=O**

C-H: C=[C]S(=O)(=O)CCCC(C)=O + [H] | 467.6
C-H: [CH]=CS(=O)(=O)CCCC(C)=O + [H] | 464.0
C-H: C=CS(=O)(=O)[CH]CCC(C)=O + [H] | 416.9
C-H: [CH2]C(=O)CCCS(=O)(=O)C=C + [H] | 407.6
C-H: C=CS(=O)(=O)C[CH]CC(C)=O + [H] | 406.5
C-C: [CH2]S(=O)(=O)C=C + [CH2]CC(C)=O | 396.8
C-H: C=CS(=O)(=O)CC[CH]C(C)=O + [H] | 387.7
C-C: C=CS(=O)(=O)CCC[C]=O + [CH3] | 363.0
C-C: [CH2]CCS(=O)(=O)C=C + C[C]=O | 360.7
C-C: [CH2]CS(=O)(=O)C=C + [CH2]C(C)=O | 359.2
C-S: [CH]=C + CC(=O)CCC[S](=O)=O | 333.7
C-S: C=C[S](=O)=O + [CH2]CCC(C)=O | 311.7